Proton affinity by substituent, calculated (isolated molecules, 298.15 K, ±1.9 kJ/mol)

{"substituent": "formyl", "molecule": "O=CCSC[N+](=O)[O-]", "product": "O=CC[SH+]C[N+](=O)[O-]", "proton_affinity_kj_per_mol": 759.7}
{"substituent": "mercapto", "molecule": "O=[N+]([O-])CSCS", "product": "O=[N+]([O-])C[SH+]CS", "proton_affinity_kj_per_mol": 761.0}
{"substituent": "acetoxy", "molecule": "CC(=O)OCSC[N+](=O)[O-]", "product": "CC(=O)OC[SH+]C[N+](=O)[O-]", "proton_affinity_kj_per_mol": 766.8}
{"substituent": "methoxy", "molecule": "COCSC[N+](=O)[O-]", "product": "COC[SH+]C[N+](=O)[O-]", "proton_affinity_kj_per_mol": 775.7}
{"substituent": "methoxycarbonyl", "molecule": "COC(=O)CSC[N+](=O)[O-]", "product": "COC(=O)C[SH+]C[N+](=O)[O-]", "proton_affinity_kj_per_mol": 777.3}
{"substituent": "acetyl", "molecule": "CC(=O)CSC[N+](=O)[O-]", "product": "CC(=O)C[SH+]C[N+](=O)[O-]", "proton_affinity_kj_per_mol": 778.3}
{"substituent": "ethyl", "molecule": "CCCSC[N+](=O)[O-]", "product": "CCC[SH+]C[N+](=O)[O-]", "proton_affinity_kj_per_mol": 786.3}
{"substituent": "benzyl", "molecule": "O=[N+]([O-])CSCCc1ccccc1", "product": "O=[N+]([O-])C[SH+]CCc1ccccc1", "proton_affinity_kj_per_mol": 801.0}